## Vibrations, calculated (isolated molecules, harmonic)

### C#Cc1cc(Br)on1, C5H2BrNO

Frequencies (harmonic, cm-1): 107, 121, 238, 263, 332, 451, 523, 615, 633, 653, 680, 697, 808, 936, 975, 1012, 1094, 1233, 1426, 1457, 1585, 2190, 3298, 3463
Zero-point energy: 1.537 eV
Entropy at 298.15 K (vibrations below 60 cm^-1 counted as 60): 358.4 J/(mol K)
Rotational constants (GHz): 6.725, 0.613, 0.562

### C#Cc1cc(C(C)(C)C)on1, C9H11NO

Frequencies (harmonic, cm-1): 41, 100, 114, 180, 208, 226, 276, 287, 303, 328, 334, 399, 450, 478, 536, 545, 643, 650, 673, 689, 731, 814, 844, 953, 960, 962, 970, 1002, 1023, 1054, 1058, 1114, 1222, 1250, 1265, 1320, 1402, 1403, 1431, 1433, 1480, 1486, 1495, 1496, 1510, 1510, 1529, 1631, 2187, 3034, 3036, 3039, 3112, 3114, 3115, 3119, 3126, 3129, 3291, 3465
Zero-point energy: 4.871 eV
Entropy at 298.15 K (vibrations below 60 cm^-1 counted as 60): 427.8 J/(mol K)
Rotational constants (GHz): 2.775, 0.624, 0.573

### C#Cc1cc(C(N)=O)on1, C6H4N2O2

Frequencies (harmonic, cm-1): 63, 114, 114, 208, 215, 246, 366, 442, 466, 542, 545, 590, 640, 655, 682, 692, 696, 776, 856, 962, 1000, 1022, 1098, 1104, 1256, 1369, 1426, 1475, 1617, 1657, 1774, 2190, 3299, 3460, 3608, 3748
Zero-point energy: 2.540 eV
Entropy at 298.15 K (vibrations below 60 cm^-1 counted as 60): 391.2 J/(mol K)
Rotational constants (GHz): 4.402, 0.750, 0.641

### C#Cc1cc([C@H]2CO2)no1, C7H5NO2

Frequencies (harmonic, cm-1): 66, 103, 109, 194, 204, 384, 411, 478, 511, 561, 637, 677, 688, 702, 713, 826, 862, 903, 963, 994, 1010, 1031, 1101, 1150, 1163, 1175, 1263, 1274, 1389, 1475, 1518, 1540, 1626, 2185, 3115, 3173, 3214, 3290, 3463
Zero-point energy: 2.860 eV
Entropy at 298.15 K (vibrations below 60 cm^-1 counted as 60): 384.9 J/(mol K)
Rotational constants (GHz): 4.019, 0.751, 0.661